# Enthalpies of isomers (calculated, gas phase, 298.15 K)

## C10H12O3 (±0.2 kcal/mol)

isomer                        ΔH relative to the lowest isomer listed (kcal/mol)
C#CC[C@@H](/C=C\OC(C)=O)OC=C  0.0
C#CC[C@@H](/C=C/OC(C)=O)OC=C  0.5

## C9H17NO3 (±0.6 kcal/mol)

isomer                                ΔH relative to the lowest isomer listed (kcal/mol)
C[C@@H]1CCCN[C@@]1(CCO)C(=O)O         0.0
CN[C@@H]1C[C@@H](OC)CC[C@@H]1C(=O)O   7.1
CCO[C@@]1(C(=O)N(C)C)CCCO1            22.8
COC(=O)[C@@H]1NCCCC[C@H]1OC           25.8
O=[N+]([O-])[C@@H]1CCCC[C@@H](CCO)C1  71.2
O=[N+]([O-])[C@@H]1CCCCC[C@@H]1CCO    71.9
CC(C)(C)C1([N+](=O)[O-])CCOCC1        72.6

## C14H23FN4O4 (±0.3 kcal/mol)

isomer                                                             ΔH relative to the lowest isomer listed (kcal/mol)
NC(=O)N1[C@@H]2CN[C@@H](OC3(F)CCCCC3)C[C@@H]2C[C@@H]1[N+](=O)[O-]  0.0
NC(=O)N1[C@@H]2CN[C@H](OC3(F)CCCCC3)C[C@@H]2C[C@@H]1[N+](=O)[O-]   0.4
NC(=O)N1[C@@H]2CN[C@@H](OC3(F)CCCCC3)C[C@H]2C[C@@H]1[N+](=O)[O-]   1.1
NC(=O)N1[C@@H]2CN[C@H](OC3(F)CCCCC3)C[C@@H]2C[C@H]1[N+](=O)[O-]    2.9